**Calculated reaction enthalpies from bond strengths (isolated molecules, 298.15 K, bond dissociation enthalpies in kcal/mol, ±0.5 kcal/mol)**

c1cnc2c(c1)CCS2 + chlorine (ClCl) -> ClC1Cc2cccnc2S1 + hydrogen chloride (Cl); broken C-H in c1cnc2c(c1)CCS2 90.9, Cl-Cl in chlorine (ClCl) 57.8; formed C-Cl in ClC1Cc2cccnc2S1 74.7, H-Cl in hydrogen chloride (Cl) 103.0; ΔH 148.7 - 177.7 = -29.0 kcal/mol